## Vibrations of OC[C@@H]1CCC[C@@H]2SCCCNC[C@H]12, C11H21NOS, calculated (isolated molecules, harmonic)

Frequencies (harmonic, cm-1): 84, 109, 138, 171, 177, 207, 216, 220, 270, 302, 309, 340, 350, 373, 387, 422, 481, 500, 528, 557, 619, 646, 711, 773, 797, 806, 830, 850, 863, 886, 915, 942, 956, 962, 988, 1013, 1015, 1049, 1065, 1081, 1088, 1107, 1119, 1139, 1155, 1168, 1189, 1196, 1215, 1254, 1261, 1268, 1271, 1286, 1301, 1316, 1326, 1333, 1347, 1365, 1372, 1380, 1384, 1386, 1396, 1405, 1410, 1443, 1462, 1474, 1489, 1490, 1494, 1501, 1502, 1509, 1511, 1528, 2991, 3006, 3013, 3017, 3021, 3025, 3026, 3027, 3031, 3044, 3065, 3074, 3077, 3078, 3080, 3082, 3084, 3087, 3098, 3532, 3582
Zero-point energy: 836.1 kJ/mol
Entropy at 298.15 K (vibrations below 60 cm^-1 counted as 60): 465.4 J/(mol K)
Rotational constants (GHz): 0.754, 0.607, 0.379